Calculated isomers (gas phase, 298.15 K)

**C4H8F2O2Si (±0.4 kcal/mol)**

isomer: ΔH relative to the lowest isomer listed (kcal/mol)
O=C(CC(F)F)OC[SiH3]: 4.6
O=C(C[SiH3])OCC(F)F: 0.0
O=C(CC(F)F)[C@H](O)[SiH3]: 11.8

**C3H4FNO2S (±0.18 kcal/mol)**

O=C(CS)O/N=C/F: 1.5
O=C(CS)O/N=C\F: 0.0

**C8H14O2 (±0.5 kcal/mol)**

C[C@H]1CC[C@H](CCO)C1=O: 0.0
C=C[C@H]1C[C@H](CO)[C@@H]1OC: 45.3
C1COC[C@H]2OCC[C@H]2C1: 19.2

**C14H18N2O3 (±0.3 kcal/mol)**

CC(=O)c1cc(/C=N/O)c(/C=N/O)cc1C(C)(C)C: 0.0
CC(=O)c1cc(/C=N\O)c(/C=N/O)cc1C(C)(C)C: 2.0
CC(=O)c1cc(/C=N\O)c(/C=N\O)cc1C(C)(C)C: 4.2
CC(=O)c1cc(/C=N/O)c(/C=N\O)cc1C(C)(C)C: 1.7

**C7H7NO2S (±0.2 kcal/mol)**

O=C/C=C\ONc1cccs1: 1.8
O=C/C=C/ONc1cccs1: 0.0

**C7H10N2S (±0.5 kcal/mol)**

C=Cc1scnc1N(C)C: 26.7
CS[C@H](C)c1ccncn1: 5.5
C=C[C@H](CC#N)S/C=C\N: 31.8
C=Cc1nc(N(C)C)cs1: 23.0
C=C[C@H](N)S/C=C\CC#N: 38.7
CSc1ccc(CN)nc1: 9.0
C1CCc2nnsc2CC1: 16.5
CCc1nccc(SC)n1: 0.0